Relaxed molecules: calculated positions (Å); atoms in the order of the SMILES, hydrogens last

COc1ccc(CNC(C)=O)cc1

26
COc1ccc(CNC(C)=O)cc1
C -0.999 0.420 -4.534
O -1.440 -0.331 -3.419
C -0.659 -0.298 -2.307
C -1.115 -1.057 -1.226
C -0.391 -1.095 -0.050
C 0.802 -0.373 0.080
C 1.569 -0.400 1.375
N 0.918 0.344 2.441
C 0.053 -0.253 3.302
C -0.637 0.670 4.277
O -0.150 -1.456 3.304
C 1.243 0.377 -1.001
C 0.525 0.422 -2.199
H -0.932 1.482 -4.293
H -0.030 0.066 -4.889
H -1.745 0.272 -5.307
H -2.033 -1.615 -1.338
H -0.741 -1.685 0.787
H 1.669 -1.422 1.736
H 2.567 0.012 1.229
H 0.924 1.347 2.395
H -0.463 0.298 5.285
H -0.296 1.700 4.208
H -1.707 0.631 4.089
H 2.168 0.935 -0.924
H 0.900 1.012 -3.020

Bonds of each atom but hydrogen, with their lengths:
C1: O2 1.415, H14 1.091, H15 1.091, H16 1.084
O2: C1 1.415, C3 1.359
C3: O2 1.359, C4 1.397, C13 1.390
C4: C3 1.397, C5 1.382, H17 1.080
C5: C4 1.382, C6 1.401, H18 1.082
C6: C5 1.401, C7 1.505, C12 1.388
C7: C6 1.505, N8 1.454, H19 1.088, H20 1.090
N8: C7 1.454, C9 1.359, H21 1.004
C9: N8 1.359, C10 1.510, O11 1.220
C10: C9 1.510, H22 1.088, H23 1.087, H24 1.087
O11: C9 1.220
C12: C6 1.388, C13 1.397, H25 1.083
C13: C3 1.390, C12 1.397, H26 1.078

CC1=CCCS1(=O)=O

16
CC1=CCCS1(=O)=O
C -0.680 2.145 0.429
C -0.335 0.710 0.239
C -0.792 -0.382 0.846
C -0.262 -1.710 0.369
C 0.975 -1.428 -0.485
S 0.815 0.270 -1.023
O 2.048 0.982 -0.850
O 0.152 0.318 -2.296
H 0.206 2.715 0.704
H -1.070 2.567 -0.496
H -1.431 2.254 1.209
H -1.540 -0.338 1.627
H -1.030 -2.223 -0.211
H -0.009 -2.355 1.210
H 1.063 -2.048 -1.372
H 1.890 -1.477 0.100

Bonds of each atom but hydrogen, with their lengths:
C1: C2 1.488, H9 1.089, H10 1.089, H11 1.088
C2: C1 1.488, C3 1.330, S6 1.763
C3: C2 1.330, C4 1.507, H12 1.082
C4: C3 1.507, C5 1.529, H13 1.091, H14 1.090
C5: C4 1.529, S6 1.788, H15 1.086, H16 1.087
S6: C2 1.763, C5 1.788, O7 1.434, O8 1.436
O7: S6 1.434
O8: S6 1.436